## Isomers, computed (gas phase, 298.15 K, from a machine-learned potential, ±0.2 kcal/mol)

### C9H14OS

isomer: relative enthalpy (kcal/mol)
- C=C[C@@H](CC(C)=O)S/C=C/C: 0.0
- C=C[C@@H](CC(C)=O)S/C=C\C: 0.1

### C6H8ClNO4

- COC(=O)/C=N/OC(=O)CCCl: 0.0
- COC(=O)/C=N\OC(=O)CCCl: 2.8

### C20H30N2O

- CCc1cccnc1C(=O)[C@@]1(C(C)C)CC[C@H]2CCCN[C@@H]2C1: 0.0
- CCc1cccnc1C(=O)[C@@]1(C(C)C)CC[C@H]2CCCN[C@H]2C1: 4.4
- CCc1cccnc1C(=O)[C@@]1(C(C)C)CC[C@@H]2CCCN[C@H]2C1: 5.5
- CCc1cccnc1C(=O)[C@@]1(C(C)C)CC[C@@H]2CCCN[C@@H]2C1: 8.5